Bond strengths, calculated (gas phase, 298.15 K, machine-learned potential, ±0.5 kcal/mol)

**2-ethylpyridine (CCc1ccccn1)**

bond: radicals formed; bond dissociation enthalpy (kcal/mol)
C-H: CCc1cc[c]cn1 + hydrogen atom ([H]); 113.5
C-H: CCc1[c]cccn1 + hydrogen atom ([H]); 112.7
C-H: CCc1c[c]ccn1 + hydrogen atom ([H]); 111.7
C-H: CCc1ccc[c]n1 + hydrogen atom ([H]); 106.9
C-H: [CH2]Cc1ccccn1 + hydrogen atom ([H]); 101.9
C-C: ethyl radical ([CH2]C) + [c]1ccccn1; 98.9
C-H: C[CH]c1ccccn1 + hydrogen atom ([H]); 87.6
C-C: methyl radical ([CH3]) + [CH2]c1ccccn1; 79.0

**CC(C)(N)CC1CC1**

C-H: CC(C)(N)CC1[CH]C1 + hydrogen atom ([H]); 108.9
C-H: CC(C)(N)C[C]1CC1 + hydrogen atom ([H]); 105.5
C-H: [CH2]C(C)(N)CC1CC1 + hydrogen atom ([H]); 101.8
N-H: CC(C)([NH])CC1CC1 + hydrogen atom ([H]); 100.9
C-C: [CH2]C(C)(C)N + [CH]1CC1; 98.2
C-H: CC(C)(N)[CH]C1CC1 + hydrogen atom ([H]); 97.4
C-N: C[C](C)CC1CC1 + amino radical ([NH2]); 86.0
C-C: methyl radical ([CH3]) + C[C](N)CC1CC1; 81.7
C-C: C[C](C)N + [CH2]C1CC1; 78.9

**O=C(O)OCCCO**

C-O: O=[C]OCCCO + hydroxyl radical ([OH]); 111.6
O-H: [O]C(=O)OCCCO + hydrogen atom ([H]); 110.0
O-H: [O]CCCOC(=O)O + hydrogen atom ([H]); 106.4
C-O: O=[C]O + [O]CCCO; 102.9
C-H: O=C(O)O[CH]CCO + hydrogen atom ([H]); 100.0
C-H: O=C(O)OC[CH]CO + hydrogen atom ([H]); 99.9
C-O: [CH2]CCOC(=O)O + hydroxyl radical ([OH]); 96.0
C-H: O=C(O)OCC[CH]O + hydrogen atom ([H]); 95.9
C-C: [CH2]OC(=O)O + [CH2]CO; 92.3
C-O: [O]C(=O)O + [CH2]CCO; 92.3
C-C: [CH2]COC(=O)O + [CH2]O; 89.3